## Electron affinities of radicals, computed (isolated molecules, 298.15 K, ±0.5 kcal/mol)

radical,anion,electron affinity (kcal/mol)
C=CCC=C[CH]C(=O)O,C=CCC=C[CH-]C(=O)O,42.0
C=CCC=CCC[O],C=CCC=CCC[O-],48.1
C=CCC=CC([NH])=O,C=CCC=CC([NH-])=O,67.6
C=CCC=CB([O])O,C=CCC=CB([O-])O,74.7
C=CCC=CCC([O])=O,C=CCC=CCC(=O)[O-],80.7